Proton affinities, calculated (isolated molecules, 298.15 K, from a machine-learned potential, ±0.02 eV)

**FC(F)c1cnns1**

ion formed: atom; proton affinity (eV)
FC(F)c1c[nH+]ns1: N; 8.689
FC(F)c1cn[nH+]s1: N; 8.476

**FC(F)c1cnoc1**

FC(F)c1c[nH+]oc1: N; 8.482

**FC(F)c1cnsc1C=Nc1ccccn1**

FC(F)c1cnsc1C=Nc1cccc[nH+]1: N; 9.729
FC(F)c1cnsc1C=[NH+]c1ccccn1: N; 9.606
FC(F)c1c[nH+]sc1C=Nc1ccccn1: N; 9.258